**Conformers (computed, gas phase, atoms numbered as in the SMILES, hydrogens last, machine-learned potential, ±0.4 kJ/mol)**

CS[C@H](CN)S(=O)(=O)[C@@H]1CC[C@@H](C#N)CS1:

conformer	shape	ΔE (kJ/mol)
1	C1-S2-C3-C4 51°; S2-C3-C4-N5 60°; C3-C4-N5-H23 -51°; S2-C3-S6-O7 -164°; C3-S6-C9-C10 -65°; S6 on C9 equatorial; C13 on C12 equatorial	0.00
2	C1-S2-C3-C4 56°; S2-C3-C4-N5 59°; C3-C4-N5-H23 -51°; S2-C3-S6-O7 70°; C3-S6-C9-C10 -136°; S6 on C9 equatorial; C13 on C12 equatorial	0.04
3	C1-S2-C3-C4 48°; S2-C3-C4-N5 163°; C3-C4-N5-H23 -71°; S2-C3-S6-O7 -56°; C3-S6-C9-C10 179°	0.20
4	C1-S2-C3-C4 37°; S2-C3-C4-N5 67°; C3-C4-N5-H23 177°; S2-C3-S6-O7 167°; C3-S6-C9-C10 -164°; S6 on C9 equatorial; C13 on C12 equatorial	6.74
5	C1-S2-C3-C4 68°; S2-C3-C4-N5 66°; C3-C4-N5-H23 -63°; S2-C3-S6-O7 87°; C3-S6-C9-C10 -178°	7.15

CS/C(CNC(=O)Sc1c(O)oc2ccccc12)=N/O:

conformer	shape	ΔE (kJ/mol)
1	C1-S2-C3-C4 178°; S2-C3-C4-N5 117°; C3-C4-N5-C6 -100°; C4-N5-C6-O7 -1°; N5-C6-S8-C9 -159°; hydrogen bond O11-H···O7 1.72 Å	0.00
2	C1-S2-C3-C4 179°; S2-C3-C4-N5 116°; C3-C4-N5-C6 -98°; C4-N5-C6-O7 -3°; N5-C6-S8-C9 -157°; hydrogen bond O11-H···O7 1.74 Å	0.00
3	C1-S2-C3-C4 -179°; S2-C3-C4-N5 109°; C3-C4-N5-C6 114°; C4-N5-C6-O7 16°; N5-C6-S8-C9 -161°; hydrogen bond O11-H···O7 1.72 Å	7.50
4	C1-S2-C3-C4 -179°; S2-C3-C4-N5 -114°; C3-C4-N5-C6 89°; C4-N5-C6-O7 -164°; N5-C6-S8-C9 -164°; hydrogen bond O11-H···O7 1.72 Å	8.05
5	C1-S2-C3-C4 179°; S2-C3-C4-N5 117°; C3-C4-N5-C6 -96°; C4-N5-C6-O7 177°; N5-C6-S8-C9 -165°; hydrogen bond O11-H···O7 1.70 Å	8.22

CS[C@H](CNC(N)=O)c1nonc1Cc1nnns1:

conformer	shape	ΔE (kJ/mol)
1	C1-S2-C3-C4 73°; S2-C3-C4-N5 174°; C3-C4-N5-C6 -68°; C4-N5-C6-N7 171°; N5-C6-N7-H27 167°	0.00
2	C1-S2-C3-C4 -171°; S2-C3-C4-N5 -68°; C3-C4-N5-C6 -115°; C4-N5-C6-N7 -161°; N5-C6-N7-H27 -27°	0.55
3	C1-S2-C3-C4 62°; S2-C3-C4-N5 58°; C3-C4-N5-C6 -101°; C4-N5-C6-N7 173°; N5-C6-N7-H27 -33°	2.99
4	C1-S2-C3-C4 66°; S2-C3-C4-N5 62°; C3-C4-N5-C6 72°; C4-N5-C6-N7 -171°; N5-C6-N7-H27 21°	3.09
5	C1-S2-C3-C4 -76°; S2-C3-C4-N5 -174°; C3-C4-N5-C6 90°; C4-N5-C6-N7 -169°; N5-C6-N7-H27 -24°	8.55

CS[C@](CO)(c1ccc2c(c1)CCC2)c1nccc2ccncc12:

conformer	shape	ΔE (kJ/mol)
1	C1-S2-C3-C4 -78°; S2-C3-C4-O5 59°; C3-C4-O5-H30 66°; S2-C3-C6-C7 30°; S2-C3-C15-N16 -115°; hydrogen bond O5-H···N16 2.02 Å	0.00
2	C1-S2-C3-C4 -78°; S2-C3-C4-O5 59°; C3-C4-O5-H30 66°; S2-C3-C6-C7 25°; S2-C3-C15-N16 -114°; hydrogen bond O5-H···N16 2.02 Å	0.13
3	C1-S2-C3-C4 35°; S2-C3-C4-O5 50°; C3-C4-O5-H30 63°; S2-C3-C6-C7 -166°; S2-C3-C15-N16 -112°; hydrogen bond O5-H···N16 2.05 Å	3.33
4	C1-S2-C3-C4 34°; S2-C3-C4-O5 50°; C3-C4-O5-H30 64°; S2-C3-C6-C7 19°; S2-C3-C15-N16 -112°; hydrogen bond O5-H···N16 2.05 Å	3.51
5	C1-S2-C3-C4 73°; S2-C3-C4-O5 61°; C3-C4-O5-H30 -48°; S2-C3-C6-C7 111°; S2-C3-C15-N16 -8°	9.90

CS[C@H](CO)[C@H]1C[C@H](Cl)C[C@H]1CN:

conformer	shape	ΔE (kJ/mol)
1	C1-S2-C3-C4 70°; S2-C3-C4-O5 54°; C3-C4-O5-H20 -46°; S2-C3-C6-C7 -173°; C10-C11-C12-N13 -62°	0.00
2	C1-S2-C3-C4 -72°; S2-C3-C4-O5 -60°; C3-C4-O5-H20 52°; S2-C3-C6-C7 -180°; C10-C11-C12-N13 -60°	1.11
3	C1-S2-C3-C4 70°; S2-C3-C4-O5 54°; C3-C4-O5-H20 -46°; S2-C3-C6-C7 -173°; C10-C11-C12-N13 -66°	2.87
4	C1-S2-C3-C4 -73°; S2-C3-C4-O5 -61°; C3-C4-O5-H20 53°; S2-C3-C6-C7 176°; C10-C11-C12-N13 54°	3.68
5	C1-S2-C3-C4 -72°; S2-C3-C4-O5 -62°; C3-C4-O5-H20 54°; S2-C3-C6-C7 174°; C10-C11-C12-N13 -158°	7.29

CS[C@H](CO)[C@H]1C[C@@H](Cl)C[C@H]1CN:

conformer	shape	ΔE (kJ/mol)
1	C1-S2-C3-C4 -72°; S2-C3-C4-O5 -62°; C3-C4-O5-H20 53°; S2-C3-C6-C7 179°; C10-C11-C12-N13 -58°	0.00
2	C1-S2-C3-C4 -74°; S2-C3-C4-O5 -63°; C3-C4-O5-H20 55°; S2-C3-C6-C7 172°; C10-C11-C12-N13 -62°	1.51
3	C1-S2-C3-C4 -74°; S2-C3-C4-O5 -63°; C3-C4-O5-H20 54°; S2-C3-C6-C7 175°; C10-C11-C12-N13 56°	6.62
4	C1-S2-C3-C4 74°; S2-C3-C4-O5 175°; C3-C4-O5-H20 -39°; S2-C3-C6-C7 104°; C10-C11-C12-N13 -175°; hydrogen bond O5-H···N13 1.88 Å	10.83
5	C1-S2-C3-C4 -83°; S2-C3-C4-O5 164°; C3-C4-O5-H20 -174°; S2-C3-C6-C7 174°; C10-C11-C12-N13 -172°	12.84